Computed conformers (gas phase, atoms numbered as in the SMILES, hydrogens last, ±0.4 kJ/mol)

Oc1cccs1

| conformer | shape | relative energy (kJ/mol) |
| --- | --- | --- |
| 1 | H7-O1-C2-C3 -2° | 0.00 |
| 2 | H7-O1-C2-C3 -178° | 1.42 |

COC(=O)[C@@H]1C(=O)N[C@@H]1OC(C)=O

| conformer | shape | relative energy (kJ/mol) |
| --- | --- | --- |
| 1 | C1-O2-C3-O4 -1°; O2-C3-C5-C6 17°; N8-C9-O10-C11 69°; C9-O10-C11-C12 -180° | 0.00 |
| 2 | C1-O2-C3-O4 0°; O2-C3-C5-C6 -119°; N8-C9-O10-C11 -168°; C9-O10-C11-C12 175° | 1.93 |

COC(=O)[C@@H]1C(=O)N[C@H]1OC(C)=O

| conformer | shape | relative energy (kJ/mol) |
| --- | --- | --- |
| 1 | C1-O2-C3-O4 -3°; O2-C3-C5-C6 -99°; N8-C9-O10-C11 -69°; C9-O10-C11-C12 -179° | 0.00 |
| 2 | C1-O2-C3-O4 1°; O2-C3-C5-C6 58°; N8-C9-O10-C11 -70°; C9-O10-C11-C12 -179° | 4.08 |
| 3 | C1-O2-C3-O4 -1°; O2-C3-C5-C6 -110°; N8-C9-O10-C11 172°; C9-O10-C11-C12 178° | 6.25 |

O=Cc1cnn(C#CO[C@@H](O)CC2CSCSC2)n1

| conformer | shape | relative energy (kJ/mol) |
| --- | --- | --- |
| 1 | O1-C2-C3-C4 0°; C8-O9-C10-O11 -66°; O9-C10-O11-H23 -69°; O9-C10-C12-C13 47°; C10-C12-C13-C14 50°; C12 on C13 axial | 0.00 |
| 2 | O1-C2-C3-C4 -1°; C8-O9-C10-O11 66°; O9-C10-O11-H23 -76°; O9-C10-C12-C13 51°; C10-C12-C13-C14 49°; C12 on C13 axial | 0.30 |
| 3 | O1-C2-C3-C4 0°; C8-O9-C10-O11 59°; O9-C10-O11-H23 83°; O9-C10-C12-C13 166°; C10-C12-C13-C14 54°; C12 on C13 axial | 2.05 |
| 4 | O1-C2-C3-C4 0°; C8-O9-C10-O11 164°; O9-C10-O11-H23 89°; O9-C10-C12-C13 165°; C10-C12-C13-C14 -179°; C12 on C13 axial | 4.48 |
| 5 | O1-C2-C3-C4 0°; C8-O9-C10-O11 63°; O9-C10-O11-H23 68°; O9-C10-C12-C13 -176°; C10-C12-C13-C14 -52°; C12 on C13 axial | 5.18 |

NC(=O)N1C[C@@H]2CC[C@@](N)(Br)C[C@@H]2C[C@H]1Cl

| conformer | shape | relative energy (kJ/mol) |
| --- | --- | --- |
| 1 | H17-N1-C2-O3 -13°; N1-C2-N4-C5 24°; C8-C9-N10-H26 179°; C5 on C6 equatorial; N10 on C9 axial; Br11 on C9 equatorial; C14 on C13 axial | 0.00 |
| 2 | H17-N1-C2-O3 -10°; N1-C2-N4-C5 -171°; C8-C9-N10-H26 60° | 9.87 |
| 3 | H17-N1-C2-O3 153°; N1-C2-N4-C5 9°; C8-C9-N10-H26 56°; C5 on C6 axial; N10 on C9 equatorial; Br11 on C9 axial; C14 on C13 equatorial | 12.15 |
| 4 | H17-N1-C2-O3 -14°; N1-C2-N4-C5 11°; C8-C9-N10-H26 56°; C5 on C6 axial; N10 on C9 equatorial; Br11 on C9 axial; C14 on C13 equatorial | 13.53 |
| 5 | H17-N1-C2-O3 -9°; N1-C2-N4-C5 -155°; C8-C9-N10-H26 -179° | 15.66 |

CCC/C=C/C(=O)COC

| conformer | shape | relative energy (kJ/mol) |
| --- | --- | --- |
| 1 | C1-C2-C3-C4 65°; C2-C3-C4-C5 -120°; C4-C5-C6-O7 6°; C5-C6-C8-O9 32°; C6-C8-O9-C10 71° | 0.00 |
| 2 | C1-C2-C3-C4 179°; C2-C3-C4-C5 119°; C4-C5-C6-O7 3°; C5-C6-C8-O9 31°; C6-C8-O9-C10 72° | 0.19 |
| 3 | C1-C2-C3-C4 -179°; C2-C3-C4-C5 -118°; C4-C5-C6-O7 1°; C5-C6-C8-O9 0°; C6-C8-O9-C10 180° | 0.33 |
| 4 | C1-C2-C3-C4 -65°; C2-C3-C4-C5 120°; C4-C5-C6-O7 0°; C5-C6-C8-O9 0°; C6-C8-O9-C10 180° | 0.42 |
| 5 | C1-C2-C3-C4 176°; C2-C3-C4-C5 119°; C4-C5-C6-O7 -173°; C5-C6-C8-O9 50°; C6-C8-O9-C10 66° | 1.07 |